# Enthalpies of isomers (computed, gas phase, 298.15 K)

## C7H16N2OSi (±0.9 kJ/mol)

| isomer | relative enthalpy (kJ/mol) |
| --- | --- |
| CC(=O)NC/N=C\[Si](C)(C)C | 10.1 |
| CC(=O)NC/N=C/[Si](C)(C)C | 0.0 |

## C7H13NO4 (±2 kJ/mol)

| isomer | relative enthalpy (kJ/mol) |
| --- | --- |
| CC(=O)COC(=O)[C@H](O)N(C)C | 72.5 |
| CC[C@H](N)C(=O)OCC(=O)OC | 0.0 |
| CC(C)(C)COC(=O)C[N+](=O)[O-] | 253.7 |
| COC(=O)CN(C=O)CCCO | 21.4 |